Relaxed molecules: computed positions (Å); atoms in no particular order

atom x y z
H1 -1.422 -1.318 3.783
F2 1.418 3.526 -3.622
O3 -1.764 -0.336 1.439
C4 -2.234 -0.233 0.078
C5 -1.102 1.811 -0.829
F6 2.118 1.594 -4.274
O7 -0.731 -2.271 0.914
C8 1.542 -2.419 3.024
H9 0.008 -0.410 3.289
C10 -1.204 0.421 -0.796
C11 -0.331 -0.348 -1.565
C12 -0.997 -1.409 1.707
H13 -1.782 2.411 -0.239
H14 1.304 -0.329 -2.957
H15 -0.402 -1.425 -1.530
C16 1.792 2.315 -3.196
C17 0.722 1.652 -2.379
H18 -3.130 0.378 0.147
O19 0.221 -2.455 3.533
H20 1.548 -2.446 1.934
C21 -0.141 2.430 -1.615
F22 2.918 2.484 -2.486
H23 2.050 -3.296 3.410
C24 -0.536 -1.353 3.151
H25 2.061 -1.520 3.371
H26 -2.487 -1.226 -0.286
C27 0.631 0.266 -2.357
H28 -0.069 3.508 -1.647

Bonds of each atom but hydrogen, with their lengths:
F2: C16 1.337
O3: C4 1.444, C12 1.346
C4: O3 1.444, C10 1.501, H18 1.087, H26 1.087
C5: C10 1.394, H13 1.082, C21 1.387
F6: C16 1.337
O7: C12 1.201
C8: O19 1.416, H20 1.090, H23 1.085, H25 1.095
C10: C4 1.501, C5 1.394, C11 1.395
C11: C10 1.395, H15 1.080, C27 1.389
C12: O3 1.346, O7 1.201, C24 1.517
C16: F2 1.337, F6 1.337, C17 1.501, F22 1.342
C17: C16 1.501, C21 1.391, C27 1.389
O19: C8 1.416, C24 1.390
C21: C5 1.387, C17 1.391, H28 1.081
F22: C16 1.342
C24: H1 1.089, H9 1.097, C12 1.517, O19 1.390
C27: C11 1.389, H14 1.080, C17 1.389

Double bond: O7=C12
Aromatic bonds: C5:C10, C5:C21, C10:C11, C11:C27, C17:C21, C17:C27

SMILES: COCC(=O)OCc1ccc(C(F)(F)F)cc1

Atoms in the order of the SMILES: C8, O19, C24, C12, O7, O3, C4, C10, C5, C21, C17, C16, F6, F2, F22, C27, C11

---

atom x y z
C1 3.053 -0.544 -2.814
H2 -3.094 0.105 0.782
H3 -3.579 0.231 2.458
C4 0.334 1.027 -1.213
N5 -2.607 -1.529 1.962
O6 0.391 -0.461 1.414
H7 -1.823 -1.854 1.411
C8 1.470 0.152 -1.455
H9 1.974 -1.117 0.225
C10 -2.770 -0.093 1.805
H11 0.654 1.686 -2.964
H12 -2.373 -1.743 2.923
H13 3.574 -0.539 -3.753
C14 3.204 -1.245 -1.664
C15 -0.462 1.147 -0.121
C16 -1.521 0.754 2.114
H17 -1.778 1.813 2.052
H18 -1.168 0.529 3.121
C19 -0.418 0.417 1.140
C20 2.180 -0.798 -0.778
H21 3.952 -1.993 -1.468
O22 0.034 1.850 -2.246
O23 2.007 0.312 -2.713
H24 -1.238 1.893 -0.222

Bonds of each atom but hydrogen, with their lengths:
C1: H13 1.074, C14 1.355, O23 1.355
C4: C8 1.454, C15 1.357, O22 1.354
N5: H7 1.012, C10 1.454, H12 1.012
O6: C19 1.225
C8: C4 1.454, C20 1.366, O23 1.377
C10: H2 1.091, H3 1.089, N5 1.454, C16 1.540
C14: C1 1.355, C20 1.426, H21 1.076
C15: C4 1.357, C19 1.458, H24 1.081
C16: C10 1.540, H17 1.092, H18 1.091, C19 1.510
C19: O6 1.225, C15 1.458, C16 1.510
C20: C8 1.366, H9 1.072, C14 1.426
O22: C4 1.354, H11 0.963
O23: C1 1.355, C8 1.377

Double bonds: C4=C15, O6=C19
Aromatic bonds: C1:C14, C1:O23, C8:C20, C8:O23, C14:C20

C15=C4 E: C19 and O22 on opposite sides

SMILES: NCCC(=O)/C=C(/O)c1ccco1

Atoms in the order of the SMILES: N5, C10, C16, C19, O6, C15, C4, O22, C8, C20, C14, C1, O23